## Computed electron affinities of radicals (gas phase, 298.15 K, ±2 kJ/mol)

{"radical": "CC(=O)[C]1CCCC1C1CC1", "anion": "CC(=O)[C-]1CCCC1C1CC1", "electron_affinity_kj_per_mol": 147.4}
{"radical": "[CH2]C(=O)C1CCCC1C1CC1", "anion": "[CH2-]C(=O)C1CCCC1C1CC1", "electron_affinity_kj_per_mol": 190.5}
{"radical": "O=C([CH]OC(F)(F)F)NCc1cccs1", "anion": "O=C([CH-]OC(F)(F)F)NCc1cccs1", "electron_affinity_kj_per_mol": 199.5}
{"radical": "CC(=O)OCOC(=O)[C](O)C(C)=O", "anion": "CC(=O)OCOC(=O)[C-](O)C(C)=O", "electron_affinity_kj_per_mol": 236.9}
{"radical": "[CH2]S(=O)(=O)c1cccc(OCOC(C)=O)c1", "anion": "[CH2-]S(=O)(=O)c1cccc(OCOC(C)=O)c1", "electron_affinity_kj_per_mol": 240.0}
{"radical": "[CH2]C(=O)OCOc1cccc(S(C)(=O)=O)c1", "anion": "[CH2-]C(=O)OCOc1cccc(S(C)(=O)=O)c1", "electron_affinity_kj_per_mol": 248.3}
{"radical": "[CH2]C(=O)OCOC(=O)C(O)C(C)=O", "anion": "[CH2-]C(=O)OCOC(=O)C(O)C(C)=O", "electron_affinity_kj_per_mol": 252.0}
{"radical": "[CH2]C(=O)C(O)C(=O)OCOC(C)=O", "anion": "[CH2-]C(=O)C(O)C(=O)OCOC(C)=O", "electron_affinity_kj_per_mol": 257.2}
{"radical": "CC(=O)OCOC(=O)C([O])C(C)=O", "anion": "CC(=O)OCOC(=O)C([O-])C(C)=O", "electron_affinity_kj_per_mol": 280.1}
{"radical": "[O]B(O)C1C=CCCC1", "anion": "[O-]B(O)C1C=CCCC1", "electron_affinity_kj_per_mol": 302.2}
{"radical": "O=C(COC(F)(F)F)[N]Cc1cccs1", "anion": "O=C(COC(F)(F)F)[N-]Cc1cccs1", "electron_affinity_kj_per_mol": 329.3}
{"radical": "[NH]C(=O)c1cnc(-c2ccccc2)nc1", "anion": "[NH-]C(=O)c1cnc(-c2ccccc2)nc1", "electron_affinity_kj_per_mol": 338.2}